# Enthalpies of homolysis, calculated (gas phase, 298.15 K, ±0.02 eV)

## CC(C)NC(N)=O

| bond | radicals formed | enthalpy of homolysis (eV) |
| --- | --- | --- |
| C-C | methyl radical ([CH3]) + C[CH]NC(N)=O | 3.638 |
| C-N | isopropyl radical (C[CH]C) + [NH]C(N)=O | 3.976 |
| C-N | CC(C)[NH] + N[C]=O | 4.113 |
| C-N | CC(C)N[C]=O + amino radical ([NH2]) | 4.177 |
| C-H | [CH2]C(C)NC(N)=O + hydrogen atom ([H]) | 4.424 |
| C-H | C[C](C)NC(N)=O + hydrogen atom ([H]) | 4.100 |
| N-H | CC(C)[N]C(N)=O + hydrogen atom ([H]) | 4.482 |
| N-H | CC(C)NC([NH])=O + hydrogen atom ([H]) | 4.646 |

## Cc1cccc(Cl)c1

| bond | radicals formed | enthalpy of homolysis (eV) |
| --- | --- | --- |
| C-C | methyl radical ([CH3]) + Clc1c[c]ccc1 | 4.489 |
| C-Cl | Cc1c[c]ccc1 + chlorine atom ([Cl]) | 4.204 |
| C-H | [CH2]c1cccc(Cl)c1 + hydrogen atom ([H]) | 3.893 |
| C-H | Cc1[c]ccc(Cl)c1 + hydrogen atom ([H]) | 4.911 |
| C-H | Cc1c[c]cc(Cl)c1 + hydrogen atom ([H]) | 4.888 |
| C-H | Cc1cc[c]c(Cl)c1 + hydrogen atom ([H]) | 4.976 |
| C-H | Cc1[c]c(Cl)ccc1 + hydrogen atom ([H]) | 4.954 |

## CS(=O)(=O)CC=Cc1cccc(C2CC2)c1

| bond | radicals formed | enthalpy of homolysis (eV) |
| --- | --- | --- |
| C-S | methyl radical ([CH3]) + O=[S](=O)CC=Cc1cccc(C2CC2)c1 | 3.128 |
| C-S | C[S](=O)=O + [CH2]C=Cc1cccc(C2CC2)c1 | 2.389 |
| C-C | [CH2]S(C)(=O)=O + [CH]=Cc1cccc(C2CC2)c1 | 4.566 |
| C-C | [CH]=CCS(C)(=O)=O + [c]1cccc(C2CC2)c1 | 5.095 |
| C-C | CS(=O)(=O)CC=Cc1c[c]ccc1 + [CH]1CC1 | 4.895 |
| C-H | [CH2]S(=O)(=O)CC=Cc1cccc(C2CC2)c1 + hydrogen atom ([H]) | 4.531 |
| C-H | CS(=O)(=O)[CH]C=Cc1cccc(C2CC2)c1 + hydrogen atom ([H]) | 3.595 |
| C-H | CS(=O)(=O)C[C]=Cc1cccc(C2CC2)c1 + hydrogen atom ([H]) | 4.785 |
| C-H | CS(=O)(=O)CC=[C]c1cccc(C2CC2)c1 + hydrogen atom ([H]) | 4.528 |
| C-H | CS(=O)(=O)CC=Cc1[c]ccc(C2CC2)c1 + hydrogen atom ([H]) | 4.894 |
| C-H | CS(=O)(=O)CC=Cc1c[c]cc(C2CC2)c1 + hydrogen atom ([H]) | 4.885 |
| C-H | CS(=O)(=O)CC=Cc1cc[c]c(C2CC2)c1 + hydrogen atom ([H]) | 4.880 |
| C-H | CS(=O)(=O)CC=Cc1cccc([C]2CC2)c1 + hydrogen atom ([H]) | 4.233 |
| C-H | CS(=O)(=O)CC=Cc1cccc(C2[CH]C2)c1 + hydrogen atom ([H]) | 4.695 |
| C-H | CS(=O)(=O)CC=Cc1[c]c(C2CC2)ccc1 + hydrogen atom ([H]) | 4.843 |

## CCC(C)(C)O

| bond | radicals formed | enthalpy of homolysis (eV) |
| --- | --- | --- |
| C-C | methyl radical ([CH3]) + [CH2]C(C)(C)O | 3.891 |
| C-C | ethyl radical ([CH2]C) + C[C](C)O | 3.664 |
| C-C | CC[C](C)O + methyl radical ([CH3]) | 3.723 |
| C-O | CC[C](C)C + hydroxyl radical ([OH]) | 4.167 |
| C-H | [CH2]CC(C)(C)O + hydrogen atom ([H]) | 4.362 |
| C-H | C[CH]C(C)(C)O + hydrogen atom ([H]) | 4.283 |
| C-H | [CH2]C(C)(O)CC + hydrogen atom ([H]) | 4.429 |
| O-H | CCC(C)(C)[O] + hydrogen atom ([H]) | 4.607 |

## NCCNc1cccc(Br)c1

| bond | radicals formed | enthalpy of homolysis (eV) |
| --- | --- | --- |
| C-N | amino radical ([NH2]) + [CH2]CNc1cccc(Br)c1 | 3.820 |
| C-C | [CH2]N + [CH2]Nc1cccc(Br)c1 | 3.297 |
| C-N | [CH2]CN + [NH]c1cccc(Br)c1 | 3.327 |
| C-N | [NH]CCN + Brc1c[c]ccc1 | 4.425 |
| C-Br | NCCNc1c[c]ccc1 + bromine atom ([Br]) | 3.577 |
| N-H | [NH]CCNc1cccc(Br)c1 + hydrogen atom ([H]) | 4.366 |
| C-H | N[CH]CNc1cccc(Br)c1 + hydrogen atom ([H]) | 4.019 |
| C-H | NC[CH]Nc1cccc(Br)c1 + hydrogen atom ([H]) | 3.918 |
| N-H | NCC[N]c1cccc(Br)c1 + hydrogen atom ([H]) | 3.907 |
| C-H | NCCNc1[c]ccc(Br)c1 + hydrogen atom ([H]) | 4.938 |
| C-H | NCCNc1c[c]cc(Br)c1 + hydrogen atom ([H]) | 4.871 |
| C-H | NCCNc1cc[c]c(Br)c1 + hydrogen atom ([H]) | 4.988 |
| C-H | NCCNc1[c]c(Br)ccc1 + hydrogen atom ([H]) | 4.937 |

## OCNc1cccnc1

| bond | radicals formed | enthalpy of homolysis (eV) |
| --- | --- | --- |
| C-O | hydroxyl radical ([OH]) + [CH2]Nc1cccnc1 | 3.879 |
| C-N | [CH2]O + [NH]c1cccnc1 | 3.237 |
| C-N | [NH]CO + [c]1cccnc1 | 4.371 |
| O-H | [O]CNc1cccnc1 + hydrogen atom ([H]) | 4.609 |
| C-H | O[CH]Nc1cccnc1 + hydrogen atom ([H]) | 4.079 |
| N-H | OC[N]c1cccnc1 + hydrogen atom ([H]) | 3.897 |
| C-H | OCNc1[c]ccnc1 + hydrogen atom ([H]) | 4.821 |
| C-H | OCNc1c[c]cnc1 + hydrogen atom ([H]) | 4.877 |
| C-H | OCNc1cc[c]nc1 + hydrogen atom ([H]) | 4.705 |
| C-H | OCNc1[c]nccc1 + hydrogen atom ([H]) | 4.539 |

## O=C(O)c1c[nH]c(Cl)n1

| bond | radicals formed | enthalpy of homolysis (eV) |
| --- | --- | --- |
| C-O | O=[C]c1c[nH]c(Cl)n1 + hydroxyl radical ([OH]) | 4.801 |
| C-C | O=[C]O + Clc1n[c]c[nH]1 | 4.887 |
| C-Cl | O=C(O)c1c[nH][c]n1 + chlorine atom ([Cl]) | 4.299 |
| O-H | [O]C(=O)c1c[nH]c(Cl)n1 + hydrogen atom ([H]) | 4.833 |
| C-H | O=C(O)c1[c][nH]c(Cl)n1 + hydrogen atom ([H]) | 5.323 |
| N-H | O=C(O)C1=C[N]C(Cl)=N1 + hydrogen atom ([H]) | 4.141 |

## CN(CCN)C(=O)CCl

| bond | radicals formed | enthalpy of homolysis (eV) |
| --- | --- | --- |
| C-N | methyl radical ([CH3]) + NCC[N]C(=O)CCl | 3.880 |
| C-N | C[N]C(=O)CCl + [CH2]CN | 3.977 |
| C-C | [CH2]N(C)C(=O)CCl + [CH2]N | 3.323 |
| C-N | [CH2]CN(C)C(=O)CCl + amino radical ([NH2]) | 3.806 |
| C-N | C[N]CCN + O=[C]CCl | 3.932 |
| C-C | CN([C]=O)CCN + [CH2]Cl | 3.550 |
| C-Cl | [CH2]C(=O)N(C)CCN + chlorine atom ([Cl]) | 3.441 |
| C-H | [CH2]N(CCN)C(=O)CCl + hydrogen atom ([H]) | 4.034 |
| C-H | CN([CH]CN)C(=O)CCl + hydrogen atom ([H]) | 4.131 |
| C-H | CN(C[CH]N)C(=O)CCl + hydrogen atom ([H]) | 3.941 |
| N-H | CN(CC[NH])C(=O)CCl + hydrogen atom ([H]) | 4.338 |
| C-H | CN(CCN)C(=O)[CH]Cl + hydrogen atom ([H]) | 4.065 |